Calculated isomers (isolated molecules, 298.15 K):

C7H10O3 (±1.9 kJ/mol)

isomer	enthalpy above the lowest of these (kJ/mol)
C[C@@H](O)[C@H](O)c1ccco1	0
OC[C@@H](O)Cc1ccco1	6
C#CCCC(=O)[C@@H](O)CO	122

C6H8F2O (±0.8 kJ/mol)

isomer	enthalpy above the lowest of these (kJ/mol)
C=C(C)[C@@H]1O[C@@H]1C(F)F	0
C=C(C)[C@@H]1O[C@H]1C(F)F	1

C8H18BN3O3 (±1 kJ/mol)

isomer	enthalpy above the lowest of these (kJ/mol)
CN(/C=N\O)[C@@H]1CCC[C@H]1CNB(O)O	0
CN(/C=N/O)[C@@H]1CCC[C@H]1CNB(O)O	1
CN(/C=N/O)[C@@H]1CCC[C@@H]1CNB(O)O	9
CN(/C=N\O)[C@@H]1CCC[C@@H]1CNB(O)O	23

C10H18BrClF2N4O2 (±1.3 kJ/mol)

isomer	enthalpy above the lowest of these (kJ/mol)
NN[C@@H]1[C@@H](N)[C@@H](Cl)CC[C@H](NC(=O)[C@H](F)Br)[C@]1(O)CF	0
NN[C@@H]1[C@@H](N)[C@H](Cl)CC[C@@H](NC(=O)[C@H](F)Br)[C@@]1(O)CF	8
NN[C@@H]1[C@@H](N)[C@H](Cl)CC[C@@H](NC(=O)[C@@H](F)Br)[C@]1(O)CF	10
NN[C@@H]1[C@@H](N)[C@@H](Cl)CC[C@H](NC(=O)[C@@H](F)Br)[C@]1(O)CF	15

C11H12 (±0.9 kJ/mol)

isomer	enthalpy above the lowest of these (kJ/mol)
C#CC/C=C(\C#CC)C1CC1	0
C#CC/C=C(/C#CC)C1CC1	3

C11H8ClF3O (±1.1 kJ/mol)

isomer	enthalpy above the lowest of these (kJ/mol)
O=C(/C=C/c1ccc(C(F)(F)F)cc1)CCl	0
O=C(/C=C\c1ccc(C(F)(F)F)cc1)CCl	21